# Calculated bond dissociation enthalpy by substituent (isolated molecules, 298.15 K, from a machine-learned potential, ±0.6 kcal/mol)

substituent	molecule	product	bond dissociation enthalpy (kcal/mol)
2-thienyl	c1ccc(OCSSCc2cccs2)cc1	[CH](SSCOc1ccccc1)c1cccs1 + [H]	84.6
4-chlorophenyl	Clc1ccc(CSSCOc2ccccc2)cc1	Clc1ccc([CH]SSCOc2ccccc2)cc1 + [H]	86.9
methylthio	CSCSSCOc1ccccc1	CS[CH]SSCOc1ccccc1 + [H]	88.8
silyl	[SiH3]CSSCOc1ccccc1	[SiH3][CH]SSCOc1ccccc1 + [H]	90.9
phenoxy	c1ccc(OCSSCOc2ccccc2)cc1	[CH](Oc1ccccc1)SSCOc1ccccc1 + [H]	92.7
hydroxymethyl	OCCSSCOc1ccccc1	OC[CH]SSCOc1ccccc1 + [H]	95.2
H	CSSCOc1ccccc1	[CH2]SSCOc1ccccc1 + [H]	96.1

substituent	molecule	product	bond dissociation enthalpy (kcal/mol)
methoxycarbonyl	COC(=O)c1cccc(SC)n1	COC(=O)c1cc[c]c(SC)n1 + [H]	113.8
methyl	CSc1cccc(C)n1	CSc1[c]ccc(C)n1 + [H]	113.9
ethynyl	C#Cc1cccc(SC)n1	C#Cc1cc[c]c(SC)n1 + [H]	113.9
carbamoyl	CSc1cccc(C(N)=O)n1	CSc1[c]ccc(C(N)=O)n1 + [H]	114.1
cyano	CSc1cccc(C#N)n1	CSc1[c]ccc(C#N)n1 + [H]	114.1
hydroxymethyl	CSc1cccc(CO)n1	CSc1[c]ccc(CO)n1 + [H]	114.4
carboxy	CSc1cccc(C(=O)O)n1	CSc1[c]ccc(C(=O)O)n1 + [H]	114.4
nitro	CSc1cccc([N+](=O)[O-])n1	CSc1[c]ccc([N+](=O)[O-])n1 + [H]	114.6
chloro	CSc1cccc(Cl)n1	CSc1[c]ccc(Cl)n1 + [H]	114.6
acetamido	CSc1cccc(NC(C)=O)n1	CSc1[c]ccc(NC(C)=O)n1 + [H]	114.7
dimethylamino	CSc1cccc(N(C)C)n1	CSc1[c]ccc(N(C)C)n1 + [H]	115.0
hydroxy	CSc1cccc(O)n1	CSc1[c]ccc(O)n1 + [H]	115.2

substituent	molecule	product	bond dissociation enthalpy (kcal/mol)
vinyl	C=CCNC(=O)CC(=O)OC	C=C[CH]NC(=O)CC(=O)OC + [H]	78.9
4-chlorophenyl	COC(=O)CC(=O)NCc1ccc(Cl)cc1	COC(=O)CC(=O)N[CH]c1ccc(Cl)cc1 + [H]	81.7
phenyl	COC(=O)CC(=O)NCc1ccccc1	COC(=O)CC(=O)N[CH]c1ccccc1 + [H]	81.7
acetyl	COC(=O)CC(=O)NCC(C)=O	COC(=O)CC(=O)N[CH]C(C)=O + [H]	81.8
methylthio	COC(=O)CC(=O)NCSC	COC(=O)CC(=O)N[CH]SC + [H]	91.3
fluoromethyl	COC(=O)CC(=O)NCCF	COC(=O)CC(=O)N[CH]CF + [H]	93.2
amino	COC(=O)CC(=O)NCN	COC(=O)CC(=O)N[CH]N + [H]	93.3
benzyl	COC(=O)CC(=O)NCCc1ccccc1	COC(=O)CC(=O)N[CH]Cc1ccccc1 + [H]	93.5
methylsulfonyl	COC(=O)CC(=O)NCS(C)(=O)=O	COC(=O)CC(=O)N[CH]S(C)(=O)=O + [H]	93.7
hydroxymethyl	COC(=O)CC(=O)NCCO	COC(=O)CC(=O)N[CH]CO + [H]	93.8
tert-butyl	COC(=O)CC(=O)NCC(C)(C)C	COC(=O)CC(=O)N[CH]C(C)(C)C + [H]	94.2
fluoro	COC(=O)CC(=O)NCF	COC(=O)CC(=O)N[CH]F + [H]	98.7